Distorted molecules, calculated positions (Å) and forces (eV/Å, ±0.009). Atoms in the order of the SMILES, hydrogens last

**CSCC(=O)C[C@@H](O)OC(F)(F)F**

Energy above the relaxed shape: 10.825 eV

C1: at (2.181, 0.118, -2.168); force (-4.046, -14.225, 5.130)
S2: at (0.524, 0.138, -2.629); force (-3.479, 1.509, -1.006)
C3: at (-0.331, -1.488, -2.146); force (-5.440, 7.634, 6.733)
C4: at (-0.203, -1.470, -0.585); force (1.710, -1.387, 3.349)
O5: at (0.580, -2.197, 0.206); force (-3.579, 3.530, -4.546)
C6: at (-1.202, -0.412, 0.063); force (9.024, -8.904, 10.430)
C7: at (-0.388, 0.372, 1.162); force (-1.874, -1.073, -2.321)
O8: at (0.593, 1.024, 0.540); force (0.774, 4.003, -3.110)
O9: at (-1.499, 1.196, 1.779); force (5.480, 1.026, -0.116)
C10: at (-0.854, 1.706, 2.961); force (-24.175, -13.217, -1.666)
F11: at (-2.336, 2.323, 3.394); force (4.580, 0.112, 0.419)
F12: at (0.108, 2.199, 3.026); force (14.335, 8.162, 1.715)
F13: at (-1.032, 0.324, 3.683); force (1.884, 3.568, 0.514)
H14: at (2.303, -0.186, -1.086); force (-0.021, 1.330, -0.850)
H15: at (2.574, -1.008, -2.592); force (-0.430, 3.031, 0.571)
H16: at (2.715, 0.766, -2.495); force (6.036, 8.108, -3.955)
H17: at (0.318, -2.040, -2.444); force (6.290, -7.902, -4.431)
H18: at (-1.461, -1.472, -2.249); force (1.793, -0.138, -1.139)
H19: at (-1.696, -1.130, 0.804); force (-0.290, 0.742, -1.269)
H20: at (-1.799, -0.059, -0.508); force (-7.113, 5.344, -6.880)
H21: at (0.364, -0.182, 1.766); force (-2.407, -0.842, 1.059)
H22: at (0.226, 1.390, -0.324); force (0.950, -0.412, 1.368)

**O=C/C(=C\F)C1CC1**

Energy above the relaxed shape: 0.208 eV

O1: at (-0.554, -0.567, -2.082); force (-0.279, 1.026, -1.341)
C2: at (-0.263, -1.335, -1.221); force (0.174, -0.405, 2.023)
C3: at (0.048, -0.929, 0.183); force (0.061, 2.274, -1.276)
C4: at (0.311, -1.843, 1.088); force (-0.168, -1.691, -0.452)
F5: at (0.286, -3.180, 0.781); force (0.057, 1.017, 0.449)
C6: at (0.132, 0.548, 0.564); force (-0.435, -1.482, -0.647)
C7: at (-0.790, 1.597, 0.002); force (-1.448, -0.269, 0.262)
C8: at (0.624, 1.633, -0.340); force (1.817, 0.601, -0.354)
H9: at (-0.256, -2.402, -1.360); force (0.050, -0.784, -0.401)
H10: at (0.519, -1.631, 2.100); force (0.286, -0.134, 0.968)
H11: at (0.379, 0.669, 1.580); force (0.266, 0.173, 1.094)
H12: at (-1.495, 1.259, -0.737); force (0.086, 0.019, -0.228)
H13: at (-1.219, 2.302, 0.692); force (0.165, 0.171, 0.159)
H14: at (1.276, 2.403, 0.111); force (-0.530, -0.581, -0.274)
H15: at (0.914, 1.347, -1.341); force (-0.102, 0.064, 0.019)